**Dissociation curves, calculated (gas phase, molecules kept rigid in the shapes that they have in contact, zero with the same shapes far apart, ±0.4 kJ/mol)**

C#CCC#C and c1cc[nH]c1, C···N:

distance (Å): energy (kJ/mol)
2.84: -11
3.04: -20
3.24: -23
3.44: -21
3.64: -19
3.94: -15
4.24: -11
4.74: -7
5.24: -4
6.24: -2
7.24: -1
9.24: 0

CC(=O)CC[SiH3] and CSC, C···S:

3.02: -13
3.22: -23
3.42: -25
3.62: -24
3.82: -21
4.12: -16
4.42: -12
4.92: -8
5.42: -5
6.42: -2
7.42: -1
9.42: 0

C#CCCP and C, P···C:

3.92: -4
4.12: -6
4.32: -7
4.52: -7
4.72: -6
5.02: -4
5.32: -3
5.82: -2
6.32: -1
7.32: 0
8.32: 0
10.32: 0